**Computed geometry (isolated molecules, Å, at the energy minimum)**

C#C[C@]1(O)C[C@H](B(O)O)[C@H]2S[C@@H]2S1, C7H9BO3S2:

22
C7H9BO3S2
H 0.3422 -0.4774 -3.5368
C 0.0959 0.4975 1.5294
S 2.6095 0.9833 -1.8262
H 1.1612 2.1171 -0.3012
C -0.1333 -0.1373 2.8289
H -0.4752 -1.0822 4.8608
B -0.9414 -0.8848 -2.1287
H -0.2494 -1.3838 0.5555
C -0.5627 -0.3498 0.4103
C -0.2764 0.0703 -1.0599
H -1.6337 -0.3073 0.6064
H 1.6294 -0.8594 -0.7011
C 1.7641 1.2205 -0.2546
H -0.1710 2.3010 2.1763
H -2.3773 -2.1209 -2.5238
H -0.6555 1.0842 -1.2250
O -2.0478 -1.5965 -1.7902
C -0.3117 -0.6367 3.9109
S 1.9690 0.7112 1.4440
C 1.2302 0.0910 -1.0396
O -0.5207 1.7651 1.4579
O -0.4455 -1.0052 -3.3933

Rotational constants (GHz): 0.803, 0.516, 0.349

C#C[C@]1(O)CC[C@H](C(=O)[N+](=O)[O-])C[C@@H]1NC(C)=O, C11H14N2O5:

32
C11H14N2O5
O -2.1882 -1.0585 2.4277
C -0.2301 2.1155 0.5580
C 0.2693 -0.4676 -0.9256
C -2.6089 -0.6863 1.3383
C -0.3292 -0.3371 0.4703
O -0.1924 0.8869 2.5777
H -0.0393 0.3936 -1.5262
H 2.1297 1.6995 1.7585
H 2.0353 -0.0536 1.8248
C -0.5937 3.1097 -0.0199
C -4.0801 -0.6203 1.0348
N -1.7741 -0.3045 0.3429
H -0.1239 -1.3714 -1.3902
C 0.2295 0.8836 1.2303
C 2.3533 0.7261 -0.1649
H 2.0969 -1.4169 -0.3340
C 2.3416 -0.6087 -2.2598
O 2.9049 0.1992 -2.9110
H -0.9130 4.0009 -0.5016
C 1.8033 -0.5102 -0.8660
H -0.0778 -1.2171 1.0675
H 3.4403 0.6720 -0.1110
C 1.7601 0.8213 1.2317
N 2.0762 -1.9973 -2.9433
H -4.5319 -1.5683 1.3143
H -4.2899 -0.4099 -0.0110
H -2.1674 0.1226 -0.4773
H 2.1044 1.6151 -0.7461
H -4.5228 0.1567 1.6547
H -0.8558 0.1898 2.7073
O 1.7710 -2.9234 -2.2038
O 2.2027 -2.0414 -4.1468

Rotational constants (GHz): 0.657, 0.260, 0.220

C#C[C@]1(O)CC[C@@H](C(=O)[N+](=O)[O-])C[C@H]1NC(C)=O, C11H14N2O5:

32
C11H14N2O5
C 0.9454 0.5217 1.1496
O -4.4339 -0.5118 0.1322
H 1.6253 -1.0105 4.4996
H -2.3642 -1.5530 0.9218
C -1.5482 0.3421 1.5080
H -0.3209 2.0855 1.8626
H 2.6620 1.0273 0.3844
O 1.9329 1.4754 0.8418
H -2.4867 0.8961 1.5381
H 2.3986 1.5806 -3.3739
O 3.2296 0.1383 -1.1977
H -1.3971 -0.0747 2.5036
N 0.9877 -0.1345 -1.2485
H 0.1595 -0.1583 -1.8181
C -0.2966 -1.5389 0.3232
C -2.2586 -0.3644 -0.7618
C 1.2031 -0.0784 2.4755
H 1.1519 0.3714 -3.7313
C 2.1298 0.5301 -3.2831
C -1.6457 -0.8365 0.5194
C 1.4165 -0.5838 3.5495
H 2.8781 -0.0524 -3.8140
C 2.1766 0.1575 -1.8264
H -0.1125 -2.1089 1.2333
C -0.3904 1.2621 1.1539
H 1.8206 -1.2240 0.2720
H -0.3559 -2.2536 -0.4981
C 0.9186 -0.6308 0.1118
N -3.6991 0.1637 -0.5719
H -0.5182 1.6986 0.1599
O -3.9784 1.1953 -1.1464
O -1.8299 -0.3311 -1.8691

Rotational constants (GHz): 0.600, 0.330, 0.246

C#C[C@]1(O)CC[C@@H](C(=O)[N+](=O)[O-])C[C@@H]1NC(C)=O, C11H14N2O5:

32
C11H14N2O5
C -1.7276 0.7757 0.7007
C -1.1026 -1.6628 0.6637
C -1.7949 -0.5415 1.4561
C -1.9119 -2.0255 -0.5470
H -2.1997 1.5765 1.2673
O 1.4319 1.8479 -2.3658
H -2.8276 -0.8097 1.6765
H 4.2719 0.6992 -1.1744
C 1.0811 1.5688 2.6590
O -1.6353 -1.9679 -1.6960
O -0.3765 2.4111 -0.3474
C 0.4639 1.4255 1.6325
N 1.7972 0.3719 -0.6990
C -0.2922 1.2074 0.3819
H 2.4830 -0.0333 -0.0868
N -3.3268 -2.5655 -0.1934
H -2.2521 0.7082 -0.2562
H 3.9303 0.9737 -2.8933
H 4.0017 2.3429 -1.7934
C 0.3134 -1.2624 0.2588
C 2.2177 1.2078 -1.6767
O -4.2241 -2.2906 -0.9609
H 0.1763 2.3417 -1.1441
H -0.1141 0.0593 -1.4003
H -1.2803 -0.4478 2.4130
H 0.7478 -2.0162 -0.3977
H 1.6156 1.7315 3.5623
O -3.4087 -3.2408 0.8230
C 0.3959 0.0954 -0.4361
C 3.7052 1.3009 -1.8808
H -1.0737 -2.5592 1.2842
H 0.9154 -1.2221 1.1704

Rotational constants (GHz): 0.755, 0.262, 0.233